**Geometry and vibrations, computed (isolated molecules, Å, at the energy minimum)**

**NC[C@@]1(C[C@H](O)Cc2ccccc2)C[C@H](S(N)(=O)=O)CS1, C14H22N2O3S2**

Vibrational wavenumbers, cm⁻¹: 11, 19, 33, 46, 58, 75, 81, 106, 131, 158, 166, 206, 221, 234, 243, 279, 284, 303, 334, 338, 349, 366, 391, 396, 412, 413, 449, 475, 492, 510, 523, 542, 578, 608, 629, 644, 713, 736, 747, 761, 771, 794, 838, 842, 860, 868, 895, 901, 910, 927, 930, 942, 987, 989, 1004, 1009, 1019, 1031, 1050, 1055, 1084, 1088, 1091, 1096, 1111, 1118, 1142, 1171, 1180, 1185, 1197, 1199, 1226, 1232, 1235, 1270, 1282, 1297, 1318, 1325, 1334, 1336, 1351, 1359, 1369, 1380, 1402, 1410, 1420, 1472, 1486, 1493, 1494, 1496, 1508, 1509, 1533, 1593, 1631, 1654, 1659, 2978, 3022, 3030, 3046, 3048, 3074, 3082, 3086, 3089, 3097, 3111, 3142, 3166, 3169, 3185, 3194, 3207, 3504, 3536, 3554, 3584, 3649
Zero-point energy: 945 kJ/mol
Entropy at 298.15 K (vibrations below 60 cm^-1 counted as 60): 631.1 J/(mol K)
Rotational constants (GHz): 0.315, 0.189, 0.149

43
C14H22N2O3S2
C -0.22 -1.50 -1.68
C -2.27 -1.78 0.88
H -2.12 -2.86 0.98
H 0.17 -2.79 -0.03
C -1.00 0.41 0.68
H 3.43 -1.86 -1.19
O -2.43 3.15 1.17
O -1.18 -2.41 -2.18
H -1.04 3.63 4.03
H -3.39 -0.60 -0.38
H -2.40 0.69 2.32
H -2.66 3.64 3.59
S -0.15 -1.35 2.50
H 0.57 0.91 2.99
H 1.46 -2.67 -2.30
C 1.04 -1.68 -2.52
H 0.93 0.90 -3.30
H -2.00 -2.21 -1.70
C 1.83 0.69 -2.73
C 3.90 1.45 -1.75
H -1.72 0.70 -0.08
H 0.74 -1.69 -3.56
H 2.54 2.71 -2.83
C -0.38 0.38 3.04
C 4.14 0.16 -1.29
S -1.37 2.74 2.02
C -1.38 0.96 2.05
C -0.89 -1.11 0.83
O -0.02 3.18 1.81
C 2.06 -0.61 -2.27
C 3.23 -0.86 -1.55
C 0.08 -1.71 -0.19
C 2.74 1.71 -2.47
H -0.03 0.82 0.39
N -3.07 -1.56 -0.33
H 1.05 -1.27 0.02
H -0.57 -0.47 -1.83
H -0.75 0.39 4.06
H 5.04 -0.05 -0.73
N -1.79 3.13 3.57
H -2.79 -1.45 1.78
H 4.60 2.25 -1.54
H -3.91 -2.13 -0.30

**CC(C)(c1sccc1/C=C/C=N/O)[C@@](C)(CNN)C[N+](=O)[O-], C14H22N4O3S**

Vibrational wavenumbers, cm⁻¹: 21, 30, 32, 62, 70, 74, 85, 98, 126, 134, 144, 154, 184, 195, 228, 240, 243, 260, 270, 284, 286, 312, 320, 330, 339, 358, 377, 413, 414, 422, 427, 452, 470, 491, 494, 514, 570, 578, 589, 660, 666, 688, 725, 736, 759, 807, 856, 860, 867, 870, 905, 924, 928, 947, 951, 953, 956, 963, 990, 994, 999, 1033, 1044, 1056, 1094, 1121, 1151, 1162, 1168, 1189, 1190, 1221, 1241, 1250, 1264, 1275, 1282, 1291, 1293, 1333, 1334, 1359, 1399, 1404, 1410, 1412, 1419, 1430, 1435, 1471, 1484, 1495, 1499, 1505, 1507, 1520, 1527, 1534, 1544, 1559, 1604, 1649, 1671, 1676, 2973, 3044, 3051, 3058, 3112, 3118, 3118, 3120, 3130, 3134, 3135, 3139, 3161, 3188, 3188, 3213, 3218, 3253, 3442, 3466, 3578, 3841
Zero-point energy: 953 kJ/mol
Entropy at 298.15 K (vibrations below 60 cm^-1 counted as 60): 669.4 J/(mol K)
Rotational constants (GHz): 0.286, 0.191, 0.137

44
C14H22N4O3S
H 2.82 -3.43 2.73
N 2.34 -2.67 3.20
C 0.23 0.66 1.25
O 2.01 -1.85 -2.14
N 1.44 -2.18 -1.12
O 1.56 -3.26 -0.56
H -1.66 0.62 2.28
H -2.22 1.41 -3.23
C -0.23 1.79 0.33
C 2.15 -1.11 1.47
H -0.21 5.06 -1.04
C 0.90 1.26 2.50
H 1.81 -3.06 3.96
H -1.56 -0.64 1.06
H -3.58 -1.21 -2.20
H 2.91 -1.63 0.87
H 2.70 -0.44 2.13
C -3.31 -0.42 -2.90
H -2.22 -0.06 -0.55
H 1.00 -2.74 1.70
H -0.65 -0.82 2.56
H 2.77 1.32 0.35
H 0.23 1.98 2.96
C 1.29 -0.27 0.51
C -1.17 3.11 -1.36
C -0.99 -0.10 1.81
C -0.34 4.02 -0.78
C -1.12 1.82 -0.73
N -3.74 -0.45 -4.11
N 1.41 -2.04 2.31
H 3.06 -0.04 -0.73
H -4.79 -1.50 -5.23
O -4.54 -1.58 -4.31
H -0.22 -1.78 0.03
S 0.51 3.34 0.53
C 2.28 0.58 -0.29
H -1.83 3.35 -2.18
C -2.46 0.67 -2.48
H 1.84 1.77 2.28
H 1.79 1.12 -1.10
C 0.53 -1.18 -0.47
H 0.10 -0.61 -1.28
C -1.96 0.73 -1.23
H 1.10 0.47 3.22

**CC(C)(c1sccc1/C=C\C=N/O)[C@@](C)(CNN)C[N+](=O)[O-], C14H22N4O3S**

Vibrational wavenumbers, cm⁻¹: 19, 24, 43, 54, 66, 69, 86, 104, 123, 138, 159, 169, 189, 208, 225, 236, 251, 260, 262, 274, 290, 303, 322, 345, 357, 372, 385, 411, 416, 443, 463, 471, 490, 500, 537, 542, 587, 598, 652, 664, 685, 702, 723, 743, 779, 799, 810, 859, 862, 871, 904, 918, 923, 925, 928, 945, 949, 950, 955, 989, 1010, 1028, 1044, 1060, 1089, 1109, 1117, 1150, 1165, 1188, 1208, 1213, 1221, 1231, 1261, 1273, 1291, 1295, 1327, 1332, 1357, 1362, 1394, 1400, 1408, 1412, 1419, 1424, 1431, 1464, 1483, 1496, 1501, 1507, 1511, 1519, 1525, 1527, 1541, 1555, 1605, 1642, 1670, 1682, 2984, 3041, 3046, 3056, 3106, 3109, 3110, 3117, 3127, 3145, 3146, 3167, 3180, 3185, 3186, 3213, 3219, 3252, 3446, 3472, 3576, 3848
Zero-point energy: 954 kJ/mol
Entropy at 298.15 K (vibrations below 60 cm^-1 counted as 60): 663.6 J/(mol K)
Rotational constants (GHz): 0.330, 0.187, 0.153

44
C14H22N4O3S
C 0.88 1.44 -0.51
H 0.37 2.39 -0.65
C -2.03 1.28 -0.53
C -0.12 1.55 3.20
C 1.20 -0.88 -1.24
H 2.59 -3.03 -2.24
H -1.55 -1.74 -2.07
N 0.85 -2.00 -2.09
C -0.89 -1.47 2.78
N 1.70 -3.11 -1.76
H 0.87 1.19 0.55
H -0.88 -3.66 2.62
C -1.01 -0.37 1.86
C 0.22 0.31 -1.32
H -0.28 2.54 3.60
N 1.35 1.17 -3.39
C 0.05 0.77 -2.78
C -1.13 -0.79 0.55
H -0.59 1.64 -2.85
C -2.07 -0.84 -1.75
N 2.03 1.32 4.34
S -1.10 -2.52 0.48
H -3.00 1.03 -0.10
H 1.24 -3.95 -2.07
H -3.01 -1.12 -1.28
H 2.41 2.72 5.49
H 2.20 -0.50 -1.47
C -1.05 1.00 2.39
H -1.93 1.60 2.17
C 1.13 0.89 3.53
H -0.81 -1.33 3.84
O 2.03 0.28 -3.89
C -0.93 -2.68 2.16
H -0.33 -0.03 -3.41
H -2.31 -0.25 -2.63
H -2.21 1.79 -1.47
H 1.02 -1.73 -3.05
C -1.23 -0.01 -0.76
H 1.91 1.58 -0.82
H 1.22 -1.24 -0.21
H 1.39 -0.05 3.06
O 1.67 2.35 -3.35
H -1.54 1.98 0.14
O 1.66 2.53 4.94

**C#C[C@@H]1O[C@@H](C=C)C[C@@H]1Br, C8H9BrO**

Vibrational wavenumbers, cm⁻¹: 24, 82, 106, 141, 170, 206, 264, 288, 368, 377, 506, 600, 613, 657, 660, 672, 734, 806, 840, 896, 946, 953, 978, 1017, 1043, 1050, 1078, 1120, 1142, 1177, 1230, 1293, 1298, 1313, 1321, 1354, 1372, 1385, 1449, 1498, 1696, 2174, 3031, 3083, 3104, 3125, 3144, 3152, 3166, 3257, 3462
Zero-point energy: 391 kJ/mol
Entropy at 298.15 K (vibrations below 60 cm^-1 counted as 60): 424.1 J/(mol K)
Rotational constants (GHz): 1.561, 0.606, 0.488

19
C8H9BrO
C 1.09 0.89 -0.38
H -3.47 -0.58 -1.84
C -2.11 -0.57 -0.24
C 1.24 -0.62 -0.52
H -2.64 -1.33 0.31
H 1.44 1.43 -1.26
C -0.87 -0.06 0.42
C 1.72 1.44 0.82
C 0.25 -1.13 0.51
O -0.33 1.03 -0.34
H -0.11 -2.13 0.29
H 0.95 -0.91 -1.53
C -2.57 -0.16 -1.42
H 2.64 2.30 2.70
Br 3.04 -1.28 -0.27
H -1.12 0.31 1.42
H 0.71 -1.13 1.50
H -2.06 0.61 -1.98
C 2.21 1.89 1.83

**O=C(C[N+](=O)[O-])/N=C/c1ccc([N+](=O)[O-])cc1, C9H7N3O5**

Vibrational wavenumbers, cm⁻¹: 16, 29, 46, 49, 59, 70, 87, 162, 185, 216, 240, 323, 329, 395, 418, 436, 485, 496, 532, 580, 612, 639, 657, 694, 708, 761, 793, 837, 855, 876, 878, 915, 957, 988, 1008, 1017, 1021, 1033, 1118, 1131, 1190, 1199, 1237, 1273, 1323, 1333, 1347, 1384, 1400, 1411, 1447, 1457, 1533, 1590, 1619, 1650, 1651, 1684, 1771, 3077, 3112, 3186, 3191, 3213, 3239, 3240
Zero-point energy: 433 kJ/mol
Entropy at 298.15 K (vibrations below 60 cm^-1 counted as 60): 528.5 J/(mol K)
Rotational constants (GHz): 1.167, 0.181, 0.169

24
C9H7N3O5
O 0.46 1.54 -3.59
H 0.62 -0.58 -2.03
H 1.20 3.93 -2.06
C -0.88 0.05 1.01
H 2.42 3.10 -3.08
C -1.00 -2.75 0.95
C -1.44 -0.63 2.08
O 2.60 3.60 -0.15
N -2.09 -2.75 3.15
C -0.44 -2.05 -0.11
H -1.06 -3.83 0.97
C 0.21 0.04 -1.23
O 3.21 1.71 -1.02
C -1.49 -2.02 2.02
H -1.84 -0.12 2.94
H -0.04 -2.59 -0.96
N 2.59 2.76 -1.03
O -2.12 -3.97 3.09
O -2.52 -2.09 4.09
H -0.82 1.13 1.02
C 1.75 3.01 -2.23
C 0.79 1.86 -2.47
N 0.26 1.31 -1.30
C -0.38 -0.66 -0.08